Reaction enthalpies from bond strengths (computed, isolated molecules, 298.15 K, bond dissociation enthalpies in kJ/mol, machine-learned potential, ±2 kJ/mol)

OCC(COC(F)(F)F)C1CO1 + water (O) → OC(COC(F)(F)F)C1CO1 + methanol (CO): ΔH 54.2 kJ/mol
  broken: C-C in OCC(COC(F)(F)F)C1CO1 354.7, O-H in water (O) 496.4
  formed: C-O in OC(COC(F)(F)F)C1CO1 395.3, C-H in methanol (CO) 401.6